**Geometry and vibrations, calculated (isolated molecules, Å, at the energy minimum)**

**CON[C@@H](C(=O)O)N(C)C, C5H12N2O3**

Frequencies (harmonic, cm-1): 52, 66, 108, 126, 168, 201, 230, 237, 254, 289, 351, 370, 393, 451, 528, 571, 648, 723, 845, 867, 902, 947, 1026, 1063, 1075, 1123, 1139, 1167, 1187, 1194, 1218, 1229, 1238, 1308, 1325, 1396, 1425, 1449, 1462, 1476, 1484, 1490, 1494, 1504, 1508, 1520, 1524, 1841, 3007, 3013, 3021, 3022, 3091, 3093, 3098, 3130, 3134, 3140, 3463, 3508
Zero-point energy: 5.078 eV
Entropy at 298.15 K (vibrations below 60 cm^-1 counted as 60): 436.8 J/(mol K)
Rotational constants (GHz): 1.736, 1.047, 0.766

22
CON[C@@H](C(=O)O)N(C)C C5H12N2O3
C -1.614 0.099 -2.335
O -1.783 -0.119 -0.947
N -0.728 -0.980 -0.498
C -0.325 -0.501 0.807
C 0.118 -1.714 1.640
O -0.333 -2.815 1.486
O 1.008 -1.409 2.582
N 0.724 0.502 0.819
C 1.838 0.168 -0.065
C 0.236 1.850 0.552
H -2.421 0.764 -2.631
H -0.650 0.565 -2.542
H -1.686 -0.836 -2.893
H -1.164 -1.888 -0.352
H -1.187 -0.072 1.332
H 1.224 -0.468 2.420
H 2.653 0.863 0.128
H 1.558 0.225 -1.120
H 2.187 -0.843 0.139
H 1.040 2.558 0.745
H -0.100 1.975 -0.482
H -0.595 2.076 1.215

**CON[C@@H](C(=O)O)c1ccc(F)cc1, C9H10FNO3**

Frequencies (harmonic, cm-1): 35, 50, 64, 84, 110, 127, 178, 217, 226, 292, 318, 372, 420, 424, 455, 510, 517, 564, 601, 635, 671, 714, 741, 824, 832, 844, 881, 888, 915, 962, 985, 1029, 1036, 1111, 1131, 1152, 1172, 1179, 1191, 1216, 1229, 1267, 1284, 1321, 1324, 1354, 1405, 1449, 1463, 1476, 1490, 1522, 1551, 1645, 1658, 1828, 3034, 3041, 3115, 3147, 3187, 3198, 3218, 3219, 3459, 3772
Zero-point energy: 5.042 eV
Entropy at 298.15 K (vibrations below 60 cm^-1 counted as 60): 481.7 J/(mol K)
Rotational constants (GHz): 1.395, 0.357, 0.336

24
CON[C@@H](C(=O)O)c1ccc(F)cc1 C9H10FNO3
C -1.932 -0.968 -3.103
O -0.731 -0.283 -2.777
N -0.327 -0.692 -1.467
C -0.008 0.526 -0.741
C -1.292 1.289 -0.465
O -2.391 0.817 -0.376
O -1.031 2.597 -0.282
C 0.655 0.156 0.564
C -0.002 -0.691 1.458
C 0.599 -1.051 2.657
C 1.857 -0.550 2.942
F 2.442 -0.895 4.100
C 2.534 0.291 2.080
C 1.920 0.641 0.882
H -2.211 -0.612 -4.091
H -1.766 -2.045 -3.134
H -2.710 -0.736 -2.379
H 0.548 -1.188 -1.615
H 0.648 1.187 -1.312
H -1.872 3.014 -0.054
H -0.985 -1.064 1.208
H 0.109 -1.703 3.365
H 3.515 0.657 2.345
H 2.430 1.301 0.193